Calculated conformers (gas phase, atoms numbered as in the SMILES, hydrogens last, from a machine-learned potential, ±0.1 kcal/mol)

C#C[C@H]1[C@H]2SCO[C@@H]2C[C@@H](/C=N/O)N1[C@@H](Nc1nnno1)OC

| conformer | shape | relative energy (kcal/mol) |
| --- | --- | --- |
| 1 | C9-C10-C11-N12 -14°; C11-N12-O13-H34 -180°; C10-N14-C15-N16 74°; N14-C15-N16-C17 -135°; C15-N16-C17-N18 2°; C2 on C3 axial; S5 on C4 equatorial; O7 on C8 equatorial; C11 on C10 axial; C15 on N14 axial | 0.00 |
| 2 | C9-C10-C11-N12 -112°; C11-N12-O13-H34 -179°; C10-N14-C15-N16 164°; N14-C15-N16-C17 -72°; C15-N16-C17-N18 -19° | 1.61 |
| 3 | C9-C10-C11-N12 -14°; C11-N12-O13-H34 180°; C10-N14-C15-N16 65°; N14-C15-N16-C17 -159°; C15-N16-C17-N18 15°; C2 on C3 axial; S5 on C4 equatorial; O7 on C8 equatorial; C11 on C10 axial; C15 on N14 axial | 1.69 |
| 4 | C9-C10-C11-N12 -125°; C11-N12-O13-H34 179°; C10-N14-C15-N16 -47°; N14-C15-N16-C17 -157°; C15-N16-C17-N18 -158°; hydrogen bond N16-H···N12 2.25 Å | 2.18 |

CC(=O)O[C@H](C[C@H]1CO1)C(F)F

| conformer | shape | relative energy (kcal/mol) |
| --- | --- | --- |
| 1 | C1-C2-O4-C5 173°; C2-O4-C5-C6 -95°; O4-C5-C6-C7 60°; C5-C6-C7-C8 -149°; O4-C5-C10-F11 176° | 0.00 |
| 2 | C1-C2-O4-C5 -177°; C2-O4-C5-C6 -86°; O4-C5-C6-C7 -52°; C5-C6-C7-C8 -141°; O4-C5-C10-F11 -63° | 0.14 |
| 3 | C1-C2-O4-C5 -179°; C2-O4-C5-C6 -86°; O4-C5-C6-C7 -53°; C5-C6-C7-C8 -142°; O4-C5-C10-F11 -180° | 0.17 |
| 4 | C1-C2-O4-C5 177°; C2-O4-C5-C6 -157°; O4-C5-C6-C7 166°; C5-C6-C7-C8 -138°; O4-C5-C10-F11 67° | 1.28 |
| 5 | C1-C2-O4-C5 178°; C2-O4-C5-C6 -156°; O4-C5-C6-C7 175°; C5-C6-C7-C8 101°; O4-C5-C10-F11 73° | 1.50 |